Computed electron affinities of radicals (isolated molecules, 298.15 K, ±0.5 kcal/mol)

| radical | anion | electron affinity (kcal/mol) |
| --- | --- | --- |
| COC(=O)[CH]Nc1cccc(Br)c1 | COC(=O)[CH-]Nc1cccc(Br)c1 | 36.1 |
| CC(=O)OC1CC[C](S(C)=O)C1 | CC(=O)OC1CC[C-](S(C)=O)C1 | 36.1 |
| [CH2]S(=O)C1CCC(OC(C)=O)C1 | [CH2-]S(=O)C1CCC(OC(C)=O)C1 | 43.2 |
| C#Cc1cccc(C(=O)O[CH]C(=O)O)c1 | C#Cc1cccc(C(=O)O[CH-]C(=O)O)c1 | 48.3 |
| [CH2]C(=O)OC1CCC(S(C)=O)C1 | [CH2-]C(=O)OC1CCC(S(C)=O)C1 | 49.0 |
| [CH2]C(=O)Nc1nc(CC)c[nH]1 | [CH2-]C(=O)Nc1nc(CC)c[nH]1 | 50.7 |
| [CH2]C(=O)c1nsc(S)n1 | [CH2-]C(=O)c1nsc(S)n1 | 52.1 |
| O=C(O)[C](Cl)CO | O=C(O)[C-](Cl)CO | 52.2 |
| COC(=O)C[N]c1cccc(Br)c1 | COC(=O)C[N-]c1cccc(Br)c1 | 52.2 |
| CC(C)(C)CC=Cc1cccc([O])c1 | CC(C)(C)CC=Cc1cccc([O-])c1 | 54.7 |
| CCC1=C[N]C(NC(C)=O)=N1 | CCc1c[n-]c(NC(C)=O)n1 | 58.6 |
| CN(C)c1ccnc([S])n1 | CN(C)c1ccnc([S-])n1 | 59.7 |
| CCc1c[nH]c([N]C(C)=O)n1 | CCc1c[nH]c([N-]C(C)=O)n1 | 62.1 |
| CC(C)C1=N[N]C(F)=C1 | CC(C)c1cc(F)[n-]n1 | 68.8 |
| CC(=O)c1nsc([S])n1 | CC(=O)c1nsc([S-])n1 | 81.6 |
| [C]#Cc1cccc(C(=O)OCC(=O)O)c1 | [C-]#Cc1cccc(C(=O)OCC(=O)O)c1 | 81.8 |
| C#Cc1cccc(C(=O)OCC([O])=O)c1 | C#Cc1cccc(C(=O)OCC(=O)[O-])c1 | 91.0 |
| [O]C(=O)C(Cl)CO | O=C([O-])C(Cl)CO | 98.4 |